# Reaction enthalpies from bond strengths (calculated, isolated molecules, 298.15 K, bond dissociation enthalpies in kJ/mol, ±3 kJ/mol)

CC(=O)Nc1cccc(C(=O)CCN)c1 + CCl -> CN + CC(=O)Nc1cccc(C(=O)CCCl)c1
Broken: N-C in CC(=O)Nc1cccc(C(=O)CCN)c1 363, C-Cl in CCl 350
Formed: N-C in CN 352, C-Cl in CC(=O)Nc1cccc(C(=O)CCCl)c1 354
ΔH = 713 - 706 = 7 kJ/mol

CC(=O)Nc1cccc(C(=O)CCl)c1 + OO -> O=C(O)CCl + CC(=O)Nc1cccc(O)c1
Broken: C-C in CC(=O)Nc1cccc(C(=O)CCl)c1 409, O-O in OO 210
Formed: C-O in O=C(O)CCl 449, C-O in CC(=O)Nc1cccc(O)c1 470
ΔH = 619 - 919 = -300 kJ/mol